**Tautomeric equilibria (calculated, gas phase, 298.15 K, ±0.4 to 1 kcal/mol)**

| tautomer A | tautomer B | ΔH (A to B) (kcal/mol) | ΔG (A to B) (kcal/mol) |
| --- | --- | --- | --- |
| CC(O)=CC(O)CC#N | CC(=O)CC(O)CC#N | -10.9 | -11.3 |
| C=C(O)CC(O)CC#N | CC(=O)CC(O)CC#N | -12.7 | -13.6 |
| C=C(O)CN(C)C(=O)CS | CC(=O)CN(C)C(=O)CS | -9.3 | -10.0 |
| CC(O)=CN(C)C(O)C=S | CC(=O)CN(C)C(=O)CS | -36.1 | -37.3 |
| C=C(O)CN(C)C(O)C=S | CC(=O)CN(C)C(=O)CS | -36.6 | -38.1 |
| CC(O)=CN(C)C(=O)CS | CC(=O)CN(C)C(=O)CS | -6.4 | -7.7 |
| C=C(O)N(CCc1ccccn1)c1n[nH]cc1N=c1nno[nH]1 | CC(=O)N(CCc1ccccn1)c1[nH]ncc1Nc1nnon1 | -46.2 | -47.3 |
| CC(=O)N(CCc1ccccn1)c1[nH]ncc1N=c1nno[nH]1 | CC(=O)N(CCc1ccccn1)c1[nH]ncc1Nc1nnon1 | -24.1 | -25.1 |
| CC(=O)N(CC=C1C=CC=CN1)c1[nH]ncc1N=c1nno[nH]1 | CC(=O)N(CCc1ccccn1)c1[nH]ncc1Nc1nnon1 | -45.1 | -45.8 |
| C=C(O)N(CCc1ccccn1)c1[nH]ncc1N=c1nno[nH]1 | CC(=O)N(CCc1ccccn1)c1[nH]ncc1Nc1nnon1 | -47.8 | -49.3 |